## Computed tautomeric equilibria (isolated molecules, 298.15 K, machine-learned potential, ±1.9 kJ/mol)

tautomer A	tautomer B	ΔH (A to B) (kJ/mol)	ΔG (A to B) (kJ/mol)	B at equilibrium (%)
NCC(C=C(N)O)CCF	NCC(CCF)CC(N)=O	-91	-89	>99
N=C(O)CC(CN)CCF	NCC(CCF)CC(N)=O	-50	-52	>99
NCCC(Br)CC=C(O)O	NCCC(Br)CCC(=O)O	-104	-103	>99
NCCC(Cl)C=[N+]([O-])O	NCCC(Cl)C[N+](=O)[O-]	-53	-52	>99
OC(O)=C(CCC1CC1)CC1CC1	O=C(O)C(CCC1CC1)CC1CC1	-101	-103	>99
OCCC(Br)CC=C(O)O	O=C(O)CCC(Br)CCO	-108	-107	>99
O=C(O)CCC(CC1CC1)=[N+]([O-])O	O=C(O)CCC(CC1CC1)[N+](=O)[O-]	-54	-54	>99
O=[N+]([O-])C(CC=C(O)O)CC1CC1	O=C(O)CCC(CC1CC1)[N+](=O)[O-]	-97	-99	>99
[O-][N+](O)=C(CC=C(O)O)CC1CC1	O=C(O)CCC(CC1CC1)[N+](=O)[O-]	-133	-135	>99
[O-][N+](O)=CCC(=CO)CBr	O=CC(CBr)CC[N+](=O)[O-]	-49	-52	>99
O=[N+]([O-])CCC(=CO)CBr	O=CC(CBr)CC[N+](=O)[O-]	-15	-18	>99
O=CC(CBr)CC=[N+]([O-])O	O=CC(CBr)CC[N+](=O)[O-]	-48	-47	>99
OC=CCC(=CO)CCO	O=CCCC(C=O)CCO	-57	-58	>99
O=CC(CC=CO)CCO	O=CCCC(C=O)CCO	-41	-46	>99
O=CCCC(=CO)CCO	O=CCCC(C=O)CCO	-34	-31	>99